## Conformers (computed, isolated molecules, atoms numbered as in the SMILES, hydrogens last, ±0.1 kcal/mol)

### CO[C@H](Sc1cscn1)c1nccc2cc3ccccc3cc12

{"conformer": "1", "shape": "C1-O2-C3-S4 -73°; O2-C3-S4-C5 117°; C3-S4-C5-C6 138°; O2-C3-C10-N11 -125°", "delta_e_kcal_per_mol": 0.00}
{"conformer": "2", "shape": "C1-O2-C3-S4 -77°; O2-C3-S4-C5 147°; C3-S4-C5-C6 21°; O2-C3-C10-N11 -129°", "delta_e_kcal_per_mol": 0.22}
{"conformer": "3", "shape": "C1-O2-C3-S4 -78°; O2-C3-S4-C5 160°; C3-S4-C5-C6 120°; O2-C3-C10-N11 -132°", "delta_e_kcal_per_mol": 0.54}
{"conformer": "4", "shape": "C1-O2-C3-S4 -166°; O2-C3-S4-C5 -65°; C3-S4-C5-C6 89°; O2-C3-C10-N11 -143°", "delta_e_kcal_per_mol": 1.29}
{"conformer": "5", "shape": "C1-O2-C3-S4 -169°; O2-C3-S4-C5 73°; C3-S4-C5-C6 -71°; O2-C3-C10-N11 -126°", "delta_e_kcal_per_mol": 1.71}

### N=C(Cl)Cc1ccco1

{"conformer": "1", "shape": "N1-C2-C4-C5 -124°; C2-C4-C5-C6 -118°", "delta_e_kcal_per_mol": 0.00}
{"conformer": "2", "shape": "N1-C2-C4-C5 -120°; C2-C4-C5-C6 75°", "delta_e_kcal_per_mol": 0.45}
{"conformer": "3", "shape": "N1-C2-C4-C5 3°; C2-C4-C5-C6 -100°", "delta_e_kcal_per_mol": 1.52}
{"conformer": "4", "shape": "N1-C2-C4-C5 106°; C2-C4-C5-C6 -13°", "delta_e_kcal_per_mol": 3.73}

### C=C[C@H](COC)OC/C=C\CC(=O)O

{"conformer": "1", "shape": "C1-C2-C3-C4 -120°; C2-C3-C4-O5 171°; C3-C4-O5-C6 169°; C2-C3-O7-C8 -86°; C3-O7-C8-C9 -171°; hydrogen bond O14-H···O7 1.79 Å", "delta_e_kcal_per_mol": 0.00}
{"conformer": "2", "shape": "C1-C2-C3-C4 121°; C2-C3-C4-O5 166°; C3-C4-O5-C6 180°; C2-C3-O7-C8 -154°; C3-O7-C8-C9 67°", "delta_e_kcal_per_mol": 3.35}
{"conformer": "3", "shape": "C1-C2-C3-C4 -119°; C2-C3-C4-O5 165°; C3-C4-O5-C6 84°; C2-C3-O7-C8 -77°; C3-O7-C8-C9 169°; hydrogen bond O14-H···O7 1.77 Å", "delta_e_kcal_per_mol": 4.19}
{"conformer": "4", "shape": "C1-C2-C3-C4 110°; C2-C3-C4-O5 58°; C3-C4-O5-C6 -179°; C2-C3-O7-C8 -81°; C3-O7-C8-C9 175°", "delta_e_kcal_per_mol": 4.87}
{"conformer": "5", "shape": "C1-C2-C3-C4 -122°; C2-C3-C4-O5 -51°; C3-C4-O5-C6 -86°; C2-C3-O7-C8 -70°; C3-O7-C8-C9 -179°", "delta_e_kcal_per_mol": 5.17}

### CO/C(=C(/C)[C@H]1C[C@H](C[N+](=O)[O-])NCN1)c1nnns1

{"conformer": "1", "shape": "C1-O2-C3-C4 -99°; C3-C4-C6-C7 124°; C7-C8-C9-N10 177°; C8-C9-N10-O11 93°; O2-C3-C16-N17 -162°; C4 on C6 equatorial; C9 on C8 axial", "delta_e_kcal_per_mol": 0.00}
{"conformer": "2", "shape": "C1-O2-C3-C4 105°; C3-C4-C6-C7 80°; C7-C8-C9-N10 53°; C8-C9-N10-O11 62°; O2-C3-C16-N17 160°; C4 on C6 equatorial; C9 on C8 axial", "delta_e_kcal_per_mol": 0.83}
{"conformer": "3", "shape": "C1-O2-C3-C4 -137°; C3-C4-C6-C7 9°; C7-C8-C9-N10 61°; C8-C9-N10-O11 -101°; O2-C3-C16-N17 -120°; C4 on C6 axial; C9 on C8 equatorial", "delta_e_kcal_per_mol": 1.24}
{"conformer": "4", "shape": "C1-O2-C3-C4 -124°; C3-C4-C6-C7 74°; C7-C8-C9-N10 -48°; C8-C9-N10-O11 -66°; O2-C3-C16-N17 -146°; C4 on C6 axial; C9 on C8 equatorial", "delta_e_kcal_per_mol": 1.63}
{"conformer": "5", "shape": "C1-O2-C3-C4 -133°; C3-C4-C6-C7 9°; C7-C8-C9-N10 -50°; C8-C9-N10-O11 -64°; O2-C3-C16-N17 -129°; C4 on C6 axial; C9 on C8 equatorial; hydrogen bond N13-H···O11 2.29 Å", "delta_e_kcal_per_mol": 2.17}

### CO/C(=C(\C)[C@H]1C[C@H](C[N+](=O)[O-])NCN1)c1nnns1

{"conformer": "1", "shape": "C1-O2-C3-C4 76°; C3-C4-C6-C7 143°; C7-C8-C9-N10 63°; C8-C9-N10-O11 -116°; O2-C3-C16-N17 -163°", "delta_e_kcal_per_mol": 0.00}
{"conformer": "2", "shape": "C1-O2-C3-C4 109°; C3-C4-C6-C7 -135°; C7-C8-C9-N10 -49°; C8-C9-N10-O11 -66°; O2-C3-C16-N17 140°; C4 on C6 axial; C9 on C8 equatorial; hydrogen bond N15-H···N17 2.09 Å", "delta_e_kcal_per_mol": 0.48}
{"conformer": "3", "shape": "C1-O2-C3-C4 -95°; C3-C4-C6-C7 156°; C7-C8-C9-N10 62°; C8-C9-N10-O11 -122°; O2-C3-C16-N17 -160°; C4 on C6 axial; C9 on C8 equatorial; hydrogen bond N15-H···N17 2.27 Å", "delta_e_kcal_per_mol": 1.13}
{"conformer": "4", "shape": "C1-O2-C3-C4 -102°; C3-C4-C6-C7 148°; C7-C8-C9-N10 54°; C8-C9-N10-O11 66°; O2-C3-C16-N17 -155°", "delta_e_kcal_per_mol": 1.18}
{"conformer": "5", "shape": "C1-O2-C3-C4 -118°; C3-C4-C6-C7 -104°; C7-C8-C9-N10 61°; C8-C9-N10-O11 -108°; O2-C3-C16-N17 -108°", "delta_e_kcal_per_mol": 1.43}

### C=CCC/C(=N/C)c1ccc([N+](=O)[O-])cc1

{"conformer": "1", "shape": "C1-C2-C3-C4 -126°; C2-C3-C4-C5 59°; C3-C4-C5-N6 -117°; C4-C5-C8-C9 -116°; C10-C11-N12-O13 0°", "delta_e_kcal_per_mol": 0.00}
{"conformer": "2", "shape": "C1-C2-C3-C4 -113°; C2-C3-C4-C5 -69°; C3-C4-C5-N6 -12°; C4-C5-C8-C9 113°; C10-C11-N12-O13 0°", "delta_e_kcal_per_mol": 0.70}
{"conformer": "3", "shape": "C1-C2-C3-C4 -120°; C2-C3-C4-C5 -179°; C3-C4-C5-N6 109°; C4-C5-C8-C9 -63°; C10-C11-N12-O13 179°", "delta_e_kcal_per_mol": 0.89}
{"conformer": "4", "shape": "C1-C2-C3-C4 0°; C2-C3-C4-C5 -179°; C3-C4-C5-N6 -111°; C4-C5-C8-C9 -114°; C10-C11-N12-O13 -1°", "delta_e_kcal_per_mol": 1.12}
{"conformer": "5", "shape": "C1-C2-C3-C4 -123°; C2-C3-C4-C5 -65°; C3-C4-C5-N6 116°; C4-C5-C8-C9 114°; C10-C11-N12-O13 -1°", "delta_e_kcal_per_mol": 1.20}